**Isomers of C6H12N2O4 (calculated, gas phase, 298.15 K, ±2 kJ/mol)**

| isomer | relative enthalpy (kJ/mol) |
| --- | --- |
| COC(=O)[C@](N)(O)CNC(C)=O | 0.0 |
| COCNC(=O)OCNC(C)=O | 14.3 |
| CC(=O)O[C@H](N)C(=O)OCCN | 29.2 |
| CC(=O)OCOC(=O)[C@H](N)CN | 37.7 |
| COC(=O)[C@H](N)C(=O)NCCO | 38.6 |
| COC(=O)[C@H](N)C(=O)OCCN | 69.6 |
| COC[C@H](NNC(C)=O)C(=O)O | 126.5 |
| CC(C)COC(=O)NC[N+](=O)[O-] | 262.3 |